Relaxed molecules: calculated positions (Å); atoms in the order of the SMILES, hydrogens last

**CC(C)[C@@H]1CC[C@@H](C(=O)O)C1=O**

| atom | x (Å) | y (Å) | z (Å) |
| --- | --- | --- | --- |
| C1 | -0.800 | 0.446 | 2.813 |
| C2 | -1.184 | 0.314 | 1.345 |
| C3 | -1.585 | 1.665 | 0.764 |
| C4 | -0.060 | -0.353 | 0.553 |
| C5 | 1.285 | 0.369 | 0.422 |
| C6 | 1.943 | -0.285 | -0.799 |
| C7 | 0.784 | -0.462 | -1.773 |
| C8 | 0.975 | -1.520 | -2.847 |
| O9 | 2.058 | -1.908 | -3.181 |
| O10 | -0.149 | -1.962 | -3.421 |
| C11 | -0.432 | -0.668 | -0.881 |
| O12 | -1.520 | -1.031 | -1.276 |
| H13 | -1.628 | 0.854 | 3.392 |
| H14 | 0.051 | 1.118 | 2.933 |
| H15 | -0.530 | -0.520 | 3.241 |
| H16 | -2.047 | -0.351 | 1.268 |
| H17 | -2.441 | 2.064 | 1.306 |
| H18 | -0.777 | 2.393 | 0.850 |
| H19 | -1.869 | 1.585 | -0.286 |
| H20 | 0.133 | -1.339 | 0.999 |
| H21 | 1.895 | 0.285 | 1.319 |
| H22 | 1.123 | 1.431 | 0.229 |
| H23 | 2.755 | 0.302 | -1.219 |
| H24 | 2.346 | -1.264 | -0.542 |
| H25 | 0.590 | 0.478 | -2.304 |
| H26 | -0.915 | -1.643 | -2.908 |

**O=C(O)/C=C\C=C\Cl**

| atom | x (Å) | y (Å) | z (Å) |
| --- | --- | --- | --- |
| O1 | -2.000 | 0.357 | -0.532 |
| C2 | -1.136 | 0.634 | -1.328 |
| O3 | -1.418 | 1.167 | -2.536 |
| C4 | 0.317 | 0.460 | -1.163 |
| C5 | 0.908 | -0.041 | -0.062 |
| C6 | 0.254 | -0.500 | 1.145 |
| C7 | 0.992 | -0.968 | 2.157 |
| Cl8 | 0.304 | -1.533 | 3.624 |
| H9 | -2.379 | 1.252 | -2.571 |
| H10 | 0.923 | 0.768 | -2.003 |
| H11 | 1.989 | -0.111 | -0.073 |
| H12 | -0.822 | -0.459 | 1.212 |
| H13 | 2.071 | -1.025 | 2.130 |

**OCCC1CC1**

| atom | x (Å) | y (Å) | z (Å) |
| --- | --- | --- | --- |
| O1 | 1.377 | 0.899 | -1.635 |
| C2 | 0.190 | 1.525 | -1.173 |
| C3 | -0.245 | 1.017 | 0.191 |
| C4 | -0.610 | -0.444 | 0.172 |
| C5 | -0.564 | -1.238 | 1.443 |
| C6 | 0.460 | -1.490 | 0.371 |
| H7 | 1.244 | -0.049 | -1.563 |
| H8 | -0.621 | 1.380 | -1.896 |
| H9 | 0.412 | 2.590 | -1.133 |
| H10 | -1.102 | 1.607 | 0.526 |
| H11 | 0.564 | 1.181 | 0.907 |
| H12 | -1.403 | -0.707 | -0.518 |
| H13 | -0.235 | -0.723 | 2.333 |
| H14 | -1.320 | -1.989 | 1.604 |
| H15 | 1.466 | -1.144 | 0.554 |
| H16 | 0.387 | -2.414 | -0.185 |

**CC(=O)O[C@@H]1C(=O)NC(=O)[C@H]1[C@@H]1CO1**

| atom | x (Å) | y (Å) | z (Å) |
| --- | --- | --- | --- |
| C1 | 3.140 | 1.076 | 0.934 |
| C2 | 1.734 | 0.577 | 1.022 |
| O3 | 1.271 | -0.102 | 1.901 |
| O4 | 1.005 | 0.987 | -0.044 |
| C5 | -0.369 | 0.627 | -0.013 |
| C6 | -1.069 | 1.051 | 1.278 |
| O7 | -0.925 | 2.083 | 1.873 |
| N8 | -1.955 | 0.038 | 1.590 |
| C9 | -1.822 | -1.098 | 0.816 |
| O10 | -2.486 | -2.096 | 0.917 |
| C11 | -0.683 | -0.857 | -0.171 |
| C12 | -1.070 | -1.290 | -1.559 |
| C13 | -0.487 | -0.670 | -2.743 |
| O14 | -1.819 | -0.346 | -2.323 |
| H15 | 3.133 | 2.164 | 0.931 |
| H16 | 3.590 | 0.744 | 0.002 |
| H17 | 3.706 | 0.705 | 1.781 |
| H18 | -0.830 | 1.190 | -0.824 |
| H19 | -2.588 | 0.091 | 2.371 |
| H20 | 0.154 | -1.463 | 0.177 |
| H21 | -1.440 | -2.307 | -1.625 |
| H22 | 0.236 | 0.127 | -2.621 |
| H23 | -0.426 | -1.231 | -3.666 |

**C=CCCN(C)/C=C\c1ccc(C)cc1**

| atom | x (Å) | y (Å) | z (Å) |
| --- | --- | --- | --- |
| C1 | 1.731 | 1.693 | -1.510 |
| C2 | 0.571 | 2.332 | -1.362 |
| C3 | -0.745 | 1.635 | -1.207 |
| C4 | -1.162 | 1.613 | 0.268 |
| N5 | -2.444 | 0.972 | 0.520 |
| C6 | -3.579 | 1.865 | 0.370 |
| C7 | -2.666 | -0.329 | 0.102 |
| C8 | -1.822 | -1.369 | -0.075 |
| C9 | -0.385 | -1.485 | 0.203 |
| C10 | 0.460 | -2.102 | -0.730 |
| C11 | 1.817 | -2.250 | -0.483 |
| C12 | 2.385 | -1.801 | 0.712 |
| C13 | 3.851 | -1.989 | 0.983 |
| C14 | 1.545 | -1.211 | 1.651 |
| C15 | 0.184 | -1.060 | 1.405 |
| H16 | 2.666 | 2.233 | -1.577 |
| H17 | 1.770 | 0.611 | -1.559 |
| H18 | 0.567 | 3.415 | -1.296 |
| H19 | -0.664 | 0.609 | -1.567 |
| H20 | -1.516 | 2.136 | -1.796 |
| H21 | -1.236 | 2.634 | 0.646 |
| H22 | -0.376 | 1.122 | 0.836 |
| H23 | -3.696 | 2.236 | -0.655 |
| H24 | -3.455 | 2.720 | 1.032 |
| H25 | -4.492 | 1.348 | 0.656 |
| H26 | -3.710 | -0.525 | -0.111 |
| H27 | -2.290 | -2.256 | -0.482 |
| H28 | 0.043 | -2.457 | -1.663 |
| H29 | 2.447 | -2.721 | -1.227 |
| H30 | 4.073 | -3.032 | 1.213 |
| H31 | 4.172 | -1.386 | 1.829 |
| H32 | 4.451 | -1.711 | 0.118 |
| H33 | 1.957 | -0.868 | 2.591 |
| H34 | -0.455 | -0.623 | 2.163 |

**ClCCCC[C@@H]1CO1**

| atom | x (Å) | y (Å) | z (Å) |
| --- | --- | --- | --- |
| Cl1 | -1.989 | -2.676 | -1.304 |
| C2 | -2.478 | -1.226 | -0.371 |
| C3 | -1.321 | -0.268 | -0.178 |
| C4 | -0.195 | -0.850 | 0.665 |
| C5 | 0.930 | 0.145 | 0.930 |
| C6 | 1.592 | 0.626 | -0.327 |
| C7 | 2.241 | 1.932 | -0.402 |
| O8 | 0.960 | 1.721 | -1.004 |
| H9 | -3.287 | -0.769 | -0.931 |
| H10 | -2.861 | -1.592 | 0.578 |
| H11 | -1.718 | 0.627 | 0.310 |
| H12 | -0.947 | 0.048 | -1.151 |
| H13 | 0.210 | -1.732 | 0.166 |
| H14 | -0.602 | -1.193 | 1.621 |
| H15 | 1.689 | -0.325 | 1.561 |
| H16 | 0.552 | 1.016 | 1.470 |
| H17 | 1.943 | -0.148 | -1.004 |
| H18 | 3.051 | 2.093 | -1.101 |
| H19 | 2.231 | 2.571 | 0.472 |

**O=[N+]([O-])OCBr**

| atom | x (Å) | y (Å) | z (Å) |
| --- | --- | --- | --- |
| O1 | -1.499 | 0.088 | -0.790 |
| N2 | -1.205 | 0.623 | 0.242 |
| O3 | -1.791 | 1.419 | 0.906 |
| O4 | 0.058 | 0.265 | 0.830 |
| C5 | 0.839 | -0.557 | 0.008 |
| Br6 | 1.752 | 0.446 | -1.376 |
| H7 | 1.596 | -0.966 | 0.665 |
| H8 | 0.250 | -1.319 | -0.486 |

**CC#C/C=C/C(=O)CCC(=O)O**

| atom | x (Å) | y (Å) | z (Å) |
| --- | --- | --- | --- |
| C1 | 2.114 | -3.206 | 3.963 |
| C2 | 1.364 | -2.283 | 3.119 |
| C3 | 0.748 | -1.520 | 2.412 |
| C4 | 0.014 | -0.610 | 1.607 |
| C5 | 0.050 | -0.603 | 0.264 |
| C6 | -0.744 | 0.383 | -0.504 |
| O7 | -1.458 | 1.205 | 0.036 |
| C8 | -0.633 | 0.299 | -2.010 |
| C9 | -1.361 | 1.431 | -2.698 |
| C10 | -0.686 | 2.750 | -2.444 |
| O11 | 0.436 | 2.892 | -2.032 |
| O12 | -1.478 | 3.789 | -2.770 |
| H13 | 2.870 | -2.672 | 4.534 |
| H14 | 1.450 | -3.707 | 4.664 |
| H15 | 2.612 | -3.963 | 3.360 |
| H16 | -0.610 | 0.124 | 2.103 |
| H17 | 0.661 | -1.310 | -0.280 |
| H18 | 0.426 | 0.299 | -2.274 |
| H19 | -1.035 | -0.669 | -2.320 |
| H20 | -1.380 | 1.282 | -3.779 |
| H21 | -2.393 | 1.504 | -2.362 |
| H22 | -0.965 | 4.586 | -2.590 |